Reaction enthalpies from bond strengths (calculated, isolated molecules, 298.15 K, bond dissociation enthalpies in kJ/mol, ±3 kJ/mol):

COC(=O)c1ccc2nc(NC(C)=O)[nH]c2c1 + hydrogen chloride, Cl -> COC(=O)c1ccc2nc(Cl)[nH]c2c1 + acetamide, CC(N)=O
Broken: C-N in COC(=O)c1ccc2nc(NC(C)=O)[nH]c2c1 509, Cl-H in hydrogen chloride, Cl 431
Formed: C-Cl in COC(=O)c1ccc2nc(Cl)[nH]c2c1 413, N-H in acetamide, CC(N)=O 467
ΔH = 940 - 880 = 60 kJ/mol

COC(=O)c1ccc2nc[nH]c2c1 + methane, C -> ethane, CC + O=C(O)c1ccc2nc[nH]c2c1
Broken: C-O in COC(=O)c1ccc2nc[nH]c2c1 365, C-H in methane, C 438
Formed: C-C in ethane, CC 377, O-H in O=C(O)c1ccc2nc[nH]c2c1 457
ΔH = 803 - 834 = -31 kJ/mol

COC(=O)c1nc2ccc(C(C)=O)cc2[nH]1 + hydrogen peroxide, OO -> methyl hydroperoxide, COO + CC(=O)c1ccc2nc(C(=O)O)[nH]c2c1
Broken: O-C in COC(=O)c1nc2ccc(C(C)=O)cc2[nH]1 428, O-O in hydrogen peroxide, OO 210
Formed: O-O in methyl hydroperoxide, COO 184, C-O in CC(=O)c1ccc2nc(C(=O)O)[nH]c2c1 473
ΔH = 638 - 657 = -19 kJ/mol